# Deprotonation enthalpies of O=CCC=NCF, calculated (gas phase, 298.15 K, machine-learned potential, ±1.8 kJ/mol)

| ion formed | atom | deprotonation enthalpy (kJ/mol) |
| --- | --- | --- |
| O=C[CH-]C=NCF | C | 1414 |